Isomers (computed, isolated molecules, 298.15 K, from a machine-learned potential, ±1.2 kJ/mol)

C8H11F3O

isomer: enthalpy above the lowest of these (kJ/mol)
- CC/C=C(/OC(F)(F)F)C1CC1: 3
- CC/C=C(\OC(F)(F)F)C1CC1: 0

C15H21N3O2

- CC[C@H]1C[C@H](C)C[C@@H](OCc2cncc3nnoc23)C1: 9
- CC[C@H]1C[C@H](C)C[C@H](OCc2cncc3nnoc23)C1: 8
- CC[C@H]1C[C@@H](C)C[C@@H](OCc2cncc3nnoc23)C1: 2
- CC[C@H]1C[C@@H](C)C[C@H](OCc2cncc3nnoc23)C1: 0

C16H22N4O3S

- O=C(O[C@H]1SCNC[C@H]1NC(=O)[C@@H]1CN[C@H]2CC[C@H]12)c1ccc[nH]1: 87
- O=C(O[C@H]1SCNC[C@H]1NC(=O)[C@@H]1CN[C@@H]2CC[C@@H]21)c1ccc[nH]1: 0

C12H16N2O2S3

- O=C(Nc1cnsc1S)[C@H]1C[C@@H]2CSCC[C@@H]2CO1: 31
- O=C(Nc1cnsc1S)[C@H]1C[C@H]2CSCC[C@H]2CO1: 20
- O=C(Nc1cnsc1S)[C@H]1C[C@@H]2CSCC[C@H]2CO1: 6
- O=C(Nc1cnsc1S)[C@H]1C[C@H]2CSCC[C@@H]2CO1: 0

C11H11NO

- CC#CC/C(O)=C\c1ccncc1: 8
- CC#CC/C(O)=C/c1ccncc1: 0

C14H22N2O2

- CCCc1c(C(C)(C)/C=N\O)cc(O)c(N)c1C: 9
- CCCc1c(C(C)(C)/C=N/O)cc(O)c(N)c1C: 0

C5H10O3

- OCC/C=C/COO: 348
- CCCC(=O)OOC: 242
- CO/C=C/[C@H](O)CO: 131
- COCCCOC=O: 62
- CCOCOC(C)=O: 10
- O[C@H]1CCC[C@@H](O)O1: 0

C9H15N

- C#CC/C(=N/C)C(C)(C)C: 23
- C#CC/C(=N\C)C(C)(C)C: 0